## Conformers (calculated, gas phase, atoms numbered as in the SMILES, hydrogens last, from a machine-learned potential, ±0.4 kJ/mol)

### [N-]=[N+]=NC/C=C/CC(F)(F)F

conformer	shape	energy above the lowest (kJ/mol)
1	N2-N3-C4-C5 -61°; N3-C4-C5-C6 113°; C5-C6-C7-C8 -119°; C6-C7-C8-F9 62°	0.00
2	N2-N3-C4-C5 63°; N3-C4-C5-C6 -116°; C5-C6-C7-C8 -121°; C6-C7-C8-F9 -178°	0.98
3	N2-N3-C4-C5 75°; N3-C4-C5-C6 2°; C5-C6-C7-C8 117°; C6-C7-C8-F9 -62°	3.01
4	N2-N3-C4-C5 -179°; N3-C4-C5-C6 0°; C5-C6-C7-C8 -118°; C6-C7-C8-F9 -58°	3.83
5	N2-N3-C4-C5 -175°; N3-C4-C5-C6 -124°; C5-C6-C7-C8 118°; C6-C7-C8-F9 -62°	5.09

### [N-]=[N+]=NC/C=C\CC(F)(F)F

conformer	shape	energy above the lowest (kJ/mol)
1	N2-N3-C4-C5 58°; N3-C4-C5-C6 -105°; C5-C6-C7-C8 -107°; C6-C7-C8-F9 -57°	0.00
2	N2-N3-C4-C5 64°; N3-C4-C5-C6 -118°; C5-C6-C7-C8 121°; C6-C7-C8-F9 -63°	1.78
3	N2-N3-C4-C5 -55°; N3-C4-C5-C6 -57°; C5-C6-C7-C8 119°; C6-C7-C8-F9 60°	3.99
4	N2-N3-C4-C5 -57°; N3-C4-C5-C6 -89°; C5-C6-C7-C8 -105°; C6-C7-C8-F9 -57°	4.18
5	N2-N3-C4-C5 -173°; N3-C4-C5-C6 -135°; C5-C6-C7-C8 -90°; C6-C7-C8-F9 -57°	4.23

### BrC/C=N/CBr

conformer	shape	energy above the lowest (kJ/mol)
1	Br1-C2-C3-N4 120°; C3-N4-C5-Br6 -110°	0.00
2	Br1-C2-C3-N4 -120°; C3-N4-C5-Br6 -111°	0.94

### BrC/C=N\CBr

conformer	shape	energy above the lowest (kJ/mol)
1	Br1-C2-C3-N4 103°; C3-N4-C5-Br6 81°	0.00
2	Br1-C2-C3-N4 -122°; C3-N4-C5-Br6 74°	3.02
3	Br1-C2-C3-N4 106°; C3-N4-C5-Br6 -176°	10.23

### BrC/C=N/CC1CC1

conformer	shape	energy above the lowest (kJ/mol)
1	Br1-C2-C3-N4 -119°; C3-N4-C5-C6 -115°; N4-C5-C6-C7 84°	0.00
2	Br1-C2-C3-N4 120°; C3-N4-C5-C6 -116°; N4-C5-C6-C7 84°	0.38
3	Br1-C2-C3-N4 120°; C3-N4-C5-C6 119°; N4-C5-C6-C7 80°	1.70
4	Br1-C2-C3-N4 -118°; C3-N4-C5-C6 -114°; N4-C5-C6-C7 -151°	1.77
5	Br1-C2-C3-N4 -114°; C3-N4-C5-C6 -117°; N4-C5-C6-C7 -34°	1.93

### BrC/C=N\CC1CC1

conformer	shape	energy above the lowest (kJ/mol)
1	Br1-C2-C3-N4 110°; C3-N4-C5-C6 -175°; N4-C5-C6-C7 -35°	0.00
2	Br1-C2-C3-N4 -107°; C3-N4-C5-C6 -108°; N4-C5-C6-C7 159°	0.08
3	Br1-C2-C3-N4 -107°; C3-N4-C5-C6 -92°; N4-C5-C6-C7 -77°	1.04